Geometry, computed (gas phase, Å, at the energy minimum):

N#Cc1ccc(/C=C/OP(=O)(O)O)cc1, C9H8NO4P

23
N#Cc1ccc(/C=C/OP(=O)(O)O)cc1
C -0.312 0.884 2.792
C -2.145 -0.681 2.611
C -1.644 0.345 4.779
P 1.984 0.046 -3.509
H -2.960 -1.222 3.068
H 1.265 0.741 -1.034
H 3.557 -1.373 -3.335
H -2.473 -1.500 0.664
O 2.596 -1.393 -3.335
H 0.763 1.293 1.005
C 0.473 0.131 -1.445
C -1.365 0.178 3.383
C -1.867 -0.831 1.261
N -1.870 0.482 5.907
H 0.284 1.554 3.393
H 1.469 0.963 -5.356
O 2.803 1.152 -3.038
C -0.046 0.728 1.444
O 0.575 -0.111 -2.801
H -1.282 -0.960 -1.312
C -0.568 -0.353 -0.771
C -0.815 -0.138 0.655
O 1.575 0.067 -5.026

Rotational constants (GHz): 2.150, 0.169, 0.163

N#Cc1ccc(/C=C\OP(=O)(O)O)cc1, C9H8NO4P

23
N#Cc1ccc(/C=C\OP(=O)(O)O)cc1
O 2.818 -0.873 2.903
C -2.303 1.523 -1.900
P 2.517 -1.883 1.737
H 0.493 -1.275 -2.331
O 1.662 -0.978 0.753
H -1.652 2.297 1.337
C -0.599 0.822 0.194
C -0.471 0.175 -1.044
H -1.253 0.055 -3.041
C -2.416 2.158 -0.663
O 3.661 -2.556 1.145
C -1.339 0.545 -2.080
C 1.457 -1.395 -0.546
O 1.405 -2.808 2.357
H -2.966 1.798 -2.707
C -1.560 1.802 0.381
H 3.684 -0.467 2.810
N -4.206 3.996 -0.300
C -3.407 3.174 -0.463
H 1.766 -3.642 2.670
H 2.140 -2.158 -0.891
C 0.515 -0.866 -1.330
H 0.053 0.559 1.010

Rotational constants (GHz): 1.467, 0.213, 0.194

C1N[C@@H]2SCC[C@H]2CS1, C6H11NS2

20
C1N[C@@H]2SCC[C@H]2CS1
H -0.975 -1.440 -1.283
H -0.859 1.316 2.675
S 0.177 2.228 0.698
C -0.260 -0.393 0.468
S 1.279 -2.212 -0.886
H 2.944 -0.822 -1.787
C -1.573 0.195 0.961
H -0.135 0.873 -1.255
H 1.350 -0.418 -2.460
H -0.823 -2.465 0.149
C -0.369 -1.637 -0.395
C 0.410 0.732 -0.308
C -1.200 1.502 1.659
N 1.807 0.426 -0.555
H -2.022 2.212 1.687
C 1.900 -0.645 -1.538
H 0.383 -0.613 1.324
H -2.095 -0.477 1.642
H 2.290 1.244 -0.909
H -2.231 0.396 0.113

Rotational constants (GHz): 2.406, 0.877, 0.677

CS(=O)(=O)CNC(=O)OCC(N)=O, C5H10N2O5S

23
CS(=O)(=O)CNC(=O)OCC(N)=O
C -0.044 2.467 -1.819
H 1.934 -1.128 0.624
O -0.979 -0.734 0.995
H 0.276 -1.242 -1.819
C 0.271 -2.442 2.511
H -0.287 2.797 -2.823
C 0.882 0.489 -0.964
O 1.473 1.083 -0.100
H 1.657 -2.643 -0.301
O -0.928 -3.111 0.292
O -1.410 4.143 -0.902
C 1.249 -1.675 -0.019
N 0.941 -0.873 -1.159
H -2.439 2.400 0.537
H 0.892 2.916 -1.497
H -0.624 -2.710 3.068
S -0.279 -1.987 0.900
H -1.455 1.098 -0.013
H 0.768 -1.592 2.969
H 0.931 -3.302 2.429
N -1.775 2.044 -0.127
C -1.143 2.956 -0.891
O 0.089 1.044 -1.894

Rotational constants (GHz): 1.441, 0.395, 0.355

C[Si](C)(C)c1ccc(OC(F)(F)F)o1, C8H11F3O2Si

25
C[Si](C)(C)c1ccc(OC(F)(F)F)o1
C -0.420 -1.434 2.467
C -1.167 0.490 -1.741
H 0.008 -0.081 -3.485
Si 0.791 -0.327 1.585
H 2.460 -2.066 1.013
H 3.191 -0.457 0.983
C 2.486 -1.098 1.514
H 1.158 1.249 3.452
H -0.139 -1.560 3.514
H -0.461 -2.421 2.006
F -1.777 1.912 -4.039
C 0.811 -0.397 -1.391
O -2.371 1.027 -2.083
O -1.008 0.447 -0.418
C 0.840 1.342 2.412
C -2.650 1.138 -3.402
H -1.423 -1.008 2.440
H 2.874 -1.255 2.522
C -0.107 -0.004 -2.421
F -3.847 1.677 -3.502
F -2.660 -0.042 -4.016
H 1.782 -0.838 -1.536
C 0.245 -0.116 -0.185
H -0.147 1.805 2.405
H 1.531 2.016 1.906

Rotational constants (GHz): 1.540, 0.257, 0.247

OCCC(F)(F)N1CCCNC1, C7H14F2N2O

26
OCCC(F)(F)N1CCCNC1
H -0.139 2.973 1.686
C -0.808 0.472 0.994
C 0.841 1.477 -0.449
C -0.798 2.862 0.821
C 0.392 -3.433 -0.638
H -1.456 3.729 0.802
C 0.036 2.766 -0.449
H -0.622 2.775 -1.321
H 1.655 -3.204 0.807
H -0.103 0.506 1.834
C -0.362 -2.121 -0.460
N -0.071 0.336 -0.277
H 1.375 1.358 -1.386
F 1.576 -1.121 0.462
F 1.207 -0.885 -1.665
H -2.321 1.610 0.324
H -1.459 -0.386 1.123
H 1.111 -3.348 -1.456
O 1.019 -3.875 0.550
H 0.714 3.617 -0.532
H -1.070 -1.979 -1.276
H -0.321 -4.210 -0.901
N -1.608 1.667 1.041
H 1.578 1.500 0.364
C 0.549 -0.913 -0.472
H -0.915 -2.175 0.474

Rotational constants (GHz): 2.057, 0.529, 0.481